**Conformers (calculated, gas phase, atoms numbered as in the SMILES, hydrogens last, machine-learned potential, ±0.1 kcal/mol)**

NC[C@@H](C=O)/C=C/C1CC1

{"conformer": "1", "shape": "H11-N1-C2-C3 -75°; N1-C2-C3-C4 62°; C2-C3-C4-O5 10°; C2-C3-C6-C7 128°; C6-C7-C8-C9 -20°", "delta_e_kcal_per_mol": 0.00}
{"conformer": "2", "shape": "H11-N1-C2-C3 -76°; N1-C2-C3-C4 63°; C2-C3-C4-O5 10°; C2-C3-C6-C7 125°; C6-C7-C8-C9 20°", "delta_e_kcal_per_mol": 0.09}
{"conformer": "3", "shape": "H11-N1-C2-C3 -167°; N1-C2-C3-C4 -65°; C2-C3-C4-O5 -2°; C2-C3-C6-C7 132°; C6-C7-C8-C9 18°", "delta_e_kcal_per_mol": 0.24}
{"conformer": "4", "shape": "H11-N1-C2-C3 -168°; N1-C2-C3-C4 63°; C2-C3-C4-O5 120°; C2-C3-C6-C7 111°; C6-C7-C8-C9 -144°", "delta_e_kcal_per_mol": 1.66}
{"conformer": "5", "shape": "H11-N1-C2-C3 -180°; N1-C2-C3-C4 -177°; C2-C3-C4-O5 9°; C2-C3-C6-C7 138°; C6-C7-C8-C9 35°", "delta_e_kcal_per_mol": 2.77}

NC[C@@H](C=O)/C=C/CCl

{"conformer": "1", "shape": "H10-N1-C2-C3 77°; N1-C2-C3-C4 -65°; C2-C3-C4-O5 -3°; C2-C3-C6-C7 136°; C6-C7-C8-Cl9 -118°", "delta_e_kcal_per_mol": 0.00}
{"conformer": "2", "shape": "H10-N1-C2-C3 166°; N1-C2-C3-C4 62°; C2-C3-C4-O5 12°; C2-C3-C6-C7 125°; C6-C7-C8-Cl9 -119°", "delta_e_kcal_per_mol": 0.23}
{"conformer": "3", "shape": "H10-N1-C2-C3 167°; N1-C2-C3-C4 65°; C2-C3-C4-O5 7°; C2-C3-C6-C7 -98°; C6-C7-C8-Cl9 116°", "delta_e_kcal_per_mol": 0.62}
{"conformer": "4", "shape": "H10-N1-C2-C3 59°; N1-C2-C3-C4 62°; C2-C3-C4-O5 10°; C2-C3-C6-C7 125°; C6-C7-C8-Cl9 118°", "delta_e_kcal_per_mol": 1.01}
{"conformer": "5", "shape": "H10-N1-C2-C3 -63°; N1-C2-C3-C4 171°; C2-C3-C4-O5 108°; C2-C3-C6-C7 101°; C6-C7-C8-Cl9 115°", "delta_e_kcal_per_mol": 1.13}